# Computed deprotonation enthalpies of O=CC1COc2n[nH]cc2C1 (isolated molecules, 298.15 K, from a machine-learned potential, ±2 kJ/mol)

ion formed: atom | deprotonation enthalpy (kJ/mol)
- O=CC1COc2n[n-]cc2C1: N | 1455
- O=C[C-]1COc2n[nH]cc2C1: C | 1471